**Bond lengths and angles (computed, isolated molecules, atoms numbered as in the SMILES, hydrogens last)**

C=CC(=O)CC(=O)OC(F)(F)F:

| bond | length (Å) |
| --- | --- |
| C1=C2 | 1.336 |
| C2-C3 | 1.477 |
| C3=O4 | 1.211 |
| C3-C5 | 1.528 |
| C5-C6 | 1.502 |
| C6=O7 | 1.191 |
| C6-O8 | 1.382 |
| O8-C9 | 1.372 |
| C9-F10 | 1.319 |
| C9-F11 | 1.321 |
| C9-F12 | 1.322 |

| angle | value (degrees) |
| --- | --- |
| C1-C2-C3 | 124.2 |
| C2-C3-O4 | 120.9 |
| C2-C3-C5 | 118.9 |
| O4-C3-C5 | 120.1 |
| C3-C5-C6 | 112.8 |
| C5-C6-O7 | 127.3 |
| C5-C6-O8 | 108.9 |
| O7-C6-O8 | 123.8 |
| C6-O8-C9 | 118.1 |
| O8-C9-F10 | 106.6 |
| O8-C9-F11 | 111.9 |
| O8-C9-F12 | 111.9 |
| F10-C9-F11 | 108.8 |
| F10-C9-F12 | 108.7 |

COC(=O)CO/C=C\c1ccc(C(F)(F)F)cc1:

| bond | length (Å) |
| --- | --- |
| C1-O2 | 1.435 |
| O2-C3 | 1.338 |
| C3=O4 | 1.200 |
| C3-C5 | 1.516 |
| C5-O6 | 1.403 |
| O6-C7 | 1.360 |
| C7=C8 | 1.338 |
| C8-C9 | 1.460 |
| C9:C10 | 1.400 |
| C10:C11 | 1.386 |
| C11:C12 | 1.389 |
| C12-C13 | 1.497 |
| C13-F14 | 1.343 |
| C13-F15 | 1.337 |
| C13-F16 | 1.339 |
| C12:C17 | 1.391 |
| C17:C18 | 1.386 |
| C18:C9 | 1.403 |

| angle | value (degrees) |
| --- | --- |
| C1-O2-C3 | 114.5 |
| O2-C3-O4 | 125.0 |
| O2-C3-C5 | 109.6 |
| O4-C3-C5 | 125.4 |
| C3-C5-O6 | 112.4 |
| C5-O6-C7 | 115.0 |
| O6-C7-C8 | 123.7 |
| C7-C8-C9 | 129.3 |
| C8-C9-C10 | 118.0 |
| C8-C9-C18 | 123.9 |
| C10-C9-C18 | 118.1 |
| C9-C10-C11 | 121.5 |
| C10-C11-C12 | 119.5 |
| C11-C12-C13 | 120.6 |

CC(=O)CCC(=O)[C@@H](O)C(F)(F)F:

| bond | length (Å) |
| --- | --- |
| C1-C2 | 1.502 |
| C2=O3 | 1.213 |
| C2-C4 | 1.514 |
| C4-C5 | 1.517 |
| C5-C6 | 1.506 |
| C6=O7 | 1.211 |
| C6-C8 | 1.531 |
| C8-O9 | 1.388 |
| C8-C10 | 1.525 |
| C10-F11 | 1.327 |
| C10-F12 | 1.342 |
| C10-F13 | 1.335 |

| angle | value (degrees) |
| --- | --- |
| C1-C2-O3 | 122.3 |
| C1-C2-C4 | 117.0 |
| O3-C2-C4 | 120.7 |
| C2-C4-C5 | 110.9 |
| C4-C5-C6 | 110.5 |
| C5-C6-O7 | 122.2 |
| C5-C6-C8 | 120.1 |
| O7-C6-C8 | 117.6 |
| C6-C8-O9 | 110.4 |
| C6-C8-C10 | 111.0 |
| O9-C8-C10 | 108.8 |
| C8-C10-F11 | 111.3 |
| C8-C10-F12 | 111.0 |
| C8-C10-F13 | 111.4 |

CC[C@@H]1O[C@@H](C#N)C[C@@H](C(F)(F)F)S1:

| bond | length (Å) |
| --- | --- |
| C1-C2 | 1.522 |
| C2-C3 | 1.511 |
| C3-O4 | 1.412 |
| O4-C5 | 1.414 |
| C5-C6 | 1.479 |
| C6#N7 | 1.156 |
| C5-C8 | 1.534 |
| C8-C9 | 1.522 |
| C9-C10 | 1.514 |
| C10-F11 | 1.341 |
| C10-F12 | 1.333 |
| C10-F13 | 1.334 |
| C9-S14 | 1.821 |
| S14-C3 | 1.830 |

| angle | value (degrees) |
| --- | --- |
| C1-C2-C3 | 111.8 |
| C2-C3-O4 | 108.9 |
| C2-C3-S14 | 109.0 |
| O4-C3-S14 | 109.8 |
| C3-O4-C5 | 112.9 |
| O4-C5-C6 | 110.2 |
| O4-C5-C8 | 113.2 |
| C6-C5-C8 | 109.8 |
| C5-C6-N7 | 178.4 |
| C5-C8-C9 | 110.1 |
| C8-C9-C10 | 110.5 |
| C8-C9-S14 | 111.0 |
| C10-C9-S14 | 109.5 |
| C9-C10-F11 | 110.0 |

CC[C@@H]1O[C@H](C#N)C[C@@H](C(F)(F)F)S1:

| bond | length (Å) |
| --- | --- |
| C1-C2 | 1.522 |
| C2-C3 | 1.513 |
| C3-O4 | 1.410 |
| O4-C5 | 1.414 |
| C5-C6 | 1.469 |
| C6#N7 | 1.155 |
| C5-C8 | 1.529 |
| C8-C9 | 1.529 |
| C9-C10 | 1.519 |
| C10-F11 | 1.341 |
| C10-F12 | 1.330 |
| C10-F13 | 1.342 |
| C9-S14 | 1.810 |
| S14-C3 | 1.822 |

| angle | value (degrees) |
| --- | --- |
| C1-C2-C3 | 111.8 |
| C2-C3-O4 | 108.3 |
| C2-C3-S14 | 108.2 |
| O4-C3-S14 | 111.9 |
| C3-O4-C5 | 112.0 |
| O4-C5-C6 | 107.0 |
| O4-C5-C8 | 112.2 |
| C6-C5-C8 | 109.5 |
| C5-C6-N7 | 177.8 |
| C5-C8-C9 | 113.8 |
| C8-C9-C10 | 113.3 |
| C8-C9-S14 | 112.4 |
| C10-C9-S14 | 112.4 |
| C9-C10-F11 | 110.5 |

CC[C@@H]1O[C@H](C#N)C[C@H](C(F)(F)F)S1:

| bond | length (Å) |
| --- | --- |
| C1-C2 | 1.522 |
| C2-C3 | 1.513 |
| C3-O4 | 1.410 |
| O4-C5 | 1.411 |
| C5-C6 | 1.468 |
| C6#N7 | 1.155 |
| C5-C8 | 1.527 |
| C8-C9 | 1.523 |
| C9-C10 | 1.515 |
| C10-F11 | 1.339 |
| C10-F12 | 1.333 |
| C10-F13 | 1.333 |
| C9-S14 | 1.815 |
| S14-C3 | 1.818 |

| angle | value (degrees) |
| --- | --- |
| C1-C2-C3 | 112.0 |
| C2-C3-O4 | 108.1 |
| C2-C3-S14 | 108.8 |
| O4-C3-S14 | 112.3 |
| C3-O4-C5 | 112.4 |
| O4-C5-C6 | 107.1 |
| O4-C5-C8 | 112.8 |
| C6-C5-C8 | 110.3 |
| C5-C6-N7 | 177.7 |
| C5-C8-C9 | 110.5 |
| C8-C9-C10 | 110.8 |
| C8-C9-S14 | 111.3 |
| C10-C9-S14 | 109.5 |
| C9-C10-F11 | 110.1 |